Enthalpies of isomers of C8H11N3O2, computed (isolated molecules, 298.15 K, from a machine-learned potential, ±0.02 eV)

isomer,relative enthalpy (eV)
CCc1cnc(OC)nc1/C=N/O,1.194
NCCC(=O)OCc1cccnn1,0.468
CNc1cncnc1C[C@@H](O)C=O,0.000
O=C(NC1CCCC1)c1cnno1,0.863
CC(=O)Nc1cc(C)n(/C=N/O)c1,0.845